One bond to hydrogen stretched or pressed, computed positions (bohr) and forces (hartree/bohr, ±0.00018). Atoms in the order of the SMILES, hydrogens last

molecule,bond,relaxed length (bohr),length (bohr),"force on H, away from its neighbour (hartree/bohr)",energy above the relaxed shape (hartree)
CS(C)(=O)=O,C1–H6,2.052,2.463,-0.0793,0.0199

CS(C)(=O)=O (dimethyl sulfone)

atom,x (bohr),y (bohr),z (bohr),Fx (hartree/bohr),Fy (hartree/bohr),Fz (hartree/bohr)
C1,-1.967,-0.152,1.830,-0.0507,-0.0155,-0.0450
S2,0.526,1.344,0.191,-0.0028,-0.0002,-0.0046
C3,1.526,-0.975,-1.990,0.0000,-0.0003,-0.0003
O4,-0.517,3.414,-1.208,0.0009,0.0001,0.0006
O5,2.544,1.766,1.947,-0.0005,-0.0004,0.0011
H6,-3.767,-0.715,0.246,0.0579,0.0181,0.0511
H7,-1.249,-1.817,2.789,-0.0021,-0.0019,-0.0017
H8,-2.633,1.226,3.201,-0.0029,-0.0003,-0.0017
H9,2.182,-2.633,-0.972,-0.0001,0.0003,-0.0001
H10,3.078,-0.122,-3.034,0.0000,0.0000,0.0001
H11,-0.022,-1.427,-3.262,0.0004,0.0002,0.0005